## Tautomeric equilibria, calculated (isolated molecules, 298.15 K, machine-learned potential, ±0.7 kcal/mol)

tautomer A: tautomer B; ΔH (A to B) (kcal/mol); ΔG (A to B) (kcal/mol); B at equilibrium (%)
- C=C(O)Oc1ccc2ccc(CN)nc2c1: CC(=O)Oc1ccc2ccc(CN)nc2c1; -24.5; -24.9; >99
- C=C(O)Oc1ccc2ccc(CO)cc2n1: CC(=O)Oc1ccc2ccc(CO)cc2n1; -19.6; -20.7; >99
- C=C(O)Oc1ccc2ccc(F)nc2c1: CC(=O)Oc1ccc2ccc(F)nc2c1; -24.6; -25.1; >99
- C=C(O)Oc1ccc2ccc(=N)[nH]c2c1: CC(=O)Oc1ccc2ccc(N)nc2c1; -33.8; -34.2; >99
- CC(=O)Oc1ccc2ccc(=N)[nH]c2c1: CC(=O)Oc1ccc2ccc(N)nc2c1; -9.5; -9.4; >99
- C=C(O)Oc1ccc2ccc(N)nc2c1: CC(=O)Oc1ccc2ccc(N)nc2c1; -24.3; -24.8; >99
- CC(=O)Oc1ccc2ccc(=O)cc-2[nH]1: CC(=O)Oc1ccc2ccc(O)cc2n1; -17.6; -17.7; >99
- C=C(O)Oc1ccc2ccc(=O)cc-2[nH]1: CC(=O)Oc1ccc2ccc(O)cc2n1; -43.0; -43.1; >99
- C=C(O)Oc1ccc2c(n1)CC(=O)C=C2: CC(=O)Oc1ccc2ccc(O)cc2n1; -30.9; -31.3; >99
- C=C(O)Oc1ccc2ccc(O)cc2n1: CC(=O)Oc1ccc2ccc(O)cc2n1; -20.2; -21.3; >99
- C=C(O)Oc1ccc2ccc(=S)[nH]c2c1: CC(=O)Oc1ccc2ccc(S)nc2c1; -22.8; -23.6; >99
- CC(=O)Oc1ccc2c(c1)=NC(=S)CC=2: CC(=O)Oc1ccc2ccc(S)nc2c1; -38.5; -38.2; >99
- C=C(O)Oc1ccc2c(c1)=NC(=S)CC=2: CC(=O)Oc1ccc2ccc(S)nc2c1; -62.0; -62.4; >99
- C=C(O)Oc1ccc2ccc(S)nc2c1: CC(=O)Oc1ccc2ccc(S)nc2c1; -24.5; -25.0; >99
- C=C(O)Oc1ccc2ccc([N+](=O)[O-])nc2c1: CC(=O)Oc1ccc2ccc([N+](=O)[O-])nc2c1; -25.1; -25.7; >99
- C=C(O)Oc1ccc2cccnc2c1: CC(=O)Oc1ccc2cccnc2c1; -24.5; -25.0; >99
- C=C(O)c1ccc2ccc(Br)nc2c1: CC(=O)c1ccc2ccc(Br)nc2c1; -12.4; -12.8; >99
- C=C(O)c1ccc2ccc(C#N)cc2n1: CC(=O)c1ccc2ccc(C#N)cc2n1; -7.7; -8.5; >99
- C=C(O)c1ccc2ccc(C(C)(C)C)nc2c1: CC(=O)c1ccc2ccc(C(C)(C)C)nc2c1; -12.7; -13.1; >99
- C=C(O)c1ccc2ccc(C(C)=O)nc2c1: CC(=O)c1ccc2ccc(C(C)=O)nc2c1; -12.5; -12.8; >99
- C=C(O)c1ccc2ccc(C(=C)O)nc2c1: CC(=O)c1ccc2ccc(C(C)=O)nc2c1; -19.8; -21.0; >99
- C=C(O)c1ccc2ccc(C(C)=O)cc2n1: CC(=O)c1ccc2ccc(C(C)=O)nc2c1; -7.7; -8.5; >99